# Geometry, calculated (gas phase, Å, at the energy minimum)

53
C17H33NOS
H -0.734 4.073 -0.636
C 1.238 -1.064 1.730
C 1.907 -0.785 -2.893
S -0.455 0.179 3.575
H -0.770 -2.652 2.729
H -1.564 1.515 -2.723
C -1.980 2.500 0.141
H 2.575 -0.217 -2.253
H 0.155 -1.228 -0.976
H 2.281 -0.752 -3.917
H -1.867 1.625 0.784
H 0.234 -1.149 1.309
H -3.045 3.032 -1.651
H -0.157 3.343 0.845
H 0.489 0.773 -3.219
C 2.200 -0.686 0.594
H 0.097 -1.140 -4.766
H 2.733 -2.470 2.395
C 1.649 -2.430 2.274
C -0.092 -0.245 -1.400
H 1.363 -3.208 1.555
C -0.627 -1.377 4.477
C 0.509 0.811 -0.443
C -0.381 -1.087 -3.787
H -3.104 0.730 -2.654
C -1.632 -0.167 -1.359
H 1.927 -1.831 -2.573
C 1.183 -0.004 2.828
H -1.950 -0.222 -0.314
C -0.607 3.114 -0.126
H -0.089 0.727 0.474
H -1.676 -1.412 4.775
H -0.481 -2.109 -3.414
O 1.137 -2.738 3.556
C -0.267 -2.630 3.699
C -2.272 1.063 -2.031
H 2.221 -1.512 -0.123
H 1.924 -0.195 3.605
H 1.382 0.984 2.411
C 0.378 2.263 -0.934
H -1.380 -0.679 -3.927
N 1.919 0.551 -0.123
H -3.787 1.773 -0.694
C -2.826 2.129 -1.074
H 3.213 -0.603 0.994
H 1.362 2.735 -0.885
H -2.021 -1.070 -1.827
H 0.106 2.289 -1.986
H -2.552 3.217 0.735
H -0.017 -1.347 5.380
C 0.476 -0.252 -2.837
H 2.269 1.336 0.409
H -0.594 -3.501 4.270

Structure: CC(C)[C@@H]1CCCCCC[C@@H]1NC[C@H]1COCCSC1

25
C10H14O
C -0.651 1.702 -1.976
H 2.560 -0.295 -0.177
O 1.911 -2.257 -0.351
C 0.278 0.507 1.343
H 2.478 -0.986 -1.799
H -2.853 -1.692 1.822
H 1.156 1.127 1.220
C -1.530 -0.272 2.736
H -1.647 -1.706 -0.333
H 1.404 -2.245 0.466
C 0.581 -0.314 -1.031
C -0.165 -0.289 0.283
H -0.043 1.144 3.364
H 1.267 1.729 -1.000
C -1.977 -1.073 1.693
H 0.028 -0.963 -1.716
H -1.235 1.845 -1.067
H 1.285 0.984 -2.583
H -0.531 2.672 -2.456
H -2.057 -0.261 3.679
C 1.964 -0.931 -0.841
H -1.229 1.065 -2.646
C -1.296 -1.081 0.478
C 0.699 1.073 -1.665
C -0.398 0.518 2.557

Structure: CC[C@@H](CO)c1ccccc1

27
C11H12O3S
H -2.141 0.963 1.402
H -3.214 -1.716 0.978
H -0.782 -2.559 -1.511
C -0.368 -1.828 -0.830
H 3.311 -1.369 0.097
O 1.598 -2.001 -2.040
C 0.883 -1.387 -1.066
H 1.111 3.057 0.190
H -2.961 -2.153 -0.738
C -3.171 1.036 1.061
H 4.478 0.568 1.094
C 3.489 0.692 0.677
C 1.590 2.088 0.175
C 2.867 1.934 0.709
O -2.360 0.747 -1.425
H 2.383 -1.474 -2.216
H -3.446 2.066 0.848
C -1.202 -1.356 0.272
C 2.836 -0.396 0.110
C -2.700 -1.455 0.054
H -0.066 1.112 -0.803
O -0.778 -0.882 1.313
H 3.376 2.782 1.145
H -3.854 0.610 1.794
S -3.356 0.162 -0.493
C 1.550 -0.245 -0.411
C 0.927 1.004 -0.384

Structure: C[S@@](=O)CC(=O)/C=C(/O)c1ccccc1

27
C11H12O3S
H -0.648 -2.831 -3.516
C 0.119 -0.884 0.471
H 1.329 5.204 0.744
H 1.154 -0.802 0.186
S 0.831 -3.266 -1.750
C -0.213 3.900 1.473
C 1.588 3.193 0.037
H 1.267 -3.406 0.542
H 1.584 1.129 -0.533
O -1.701 -2.357 0.732
H 2.475 3.422 -0.535
C 0.940 4.196 0.753
O -1.883 0.148 1.150
H -0.719 4.677 2.027
H -1.499 -3.615 -2.154
C -0.609 0.230 0.792
C -0.064 1.595 0.773
C -0.776 -2.853 -2.437
H -1.616 2.369 2.031
C -0.718 2.607 1.479
H -2.119 -0.817 1.104
H -0.243 -4.270 0.130
C -0.504 -2.172 0.447
C 1.091 1.897 0.046
O 1.691 -2.071 -1.919
H -1.080 -1.873 -2.075
C 0.322 -3.348 0.002

Structure: C[S@@](=O)CC(=O)/C=C(\O)c1ccccc1